**Calculated reaction energies (gas phase, 298.15 K, ±0.6 kcal/mol)**

| reaction | ΔH (kcal/mol) |
| --- | --- |
| C=CCC1=CC(CN)C1 + C=CC=C ⇌ NCC1C=C(CC2CC=CCC2)C1 | -40.8 |
| C=CCC1C=C(C)C1 + ClCl ⇌ C=CC(Cl)C1C=C(C)C1 + Cl | -31.5 |
| CC#CC1=CC(CO)C1 + O ⇌ CC#CC1CC(CO)C1O | -12.7 |
| CC#CC1=CCC1 + [H][H] ⇌ CC#CC1CCC1 | -28.2 |